**Computed electron affinities of radicals (isolated molecules, 298.15 K, ±0.6 kcal/mol)**

radical	anion	electron affinity (kcal/mol)
C=CC(OC=C[S])c1ccc(F)cc1	C=CC(OC=C[S-])c1ccc(F)cc1	45.5